Relaxed molecules, calculated positions (Å). Atoms in the order of the SMILES, hydrogens last

CCCOC(=S)CP(C)C

atom x y z
C1 1.216 0.893 2.612
C2 -0.016 0.076 2.975
C3 -0.997 -0.055 1.835
O4 -0.341 -0.782 0.782
C5 -1.027 -1.041 -0.332
S6 -2.587 -0.617 -0.591
C7 -0.160 -1.731 -1.324
P8 0.759 -0.604 -2.500
C9 1.277 0.755 -1.379
C10 -0.618 0.234 -3.368
H11 1.783 0.409 1.819
H12 0.933 1.887 2.264
H13 1.873 1.012 3.471
H14 0.273 -0.920 3.311
H15 -0.548 0.549 3.802
H16 -1.896 -0.599 2.121
H17 -1.302 0.917 1.444
H18 0.599 -2.315 -0.803
H19 -0.757 -2.392 -1.948
H20 0.440 1.208 -0.848
H21 2.001 0.385 -0.656
H22 1.763 1.521 -1.985
H23 -1.165 -0.488 -3.972
H24 -0.186 0.977 -4.038
H25 -1.316 0.722 -2.688

Angles: C1–C2–C3 113°, C2–C3–O4 107°, C3–O4–C5 118°, O4–C5–S6 125°, O4–C5–C7 110°, S6–C5–C7 125°, C5–C7–P8 115°, C7–P8–C9 102°, C7–P8–C10 102°, C9–P8–C10 99°

CSCc1cccc(O)c1

atom x y z
C1 0.273 -0.736 -2.746
S2 1.860 -0.208 -2.085
C3 1.285 1.107 -0.976
C4 0.336 0.628 0.083
C5 -0.997 1.023 0.069
C6 -1.874 0.558 1.047
C7 -1.433 -0.301 2.041
C8 -0.097 -0.698 2.052
O9 0.291 -1.544 3.049
C10 0.781 -0.241 1.081
H11 -0.376 -1.096 -1.951
H12 0.473 -1.546 -3.442
H13 -0.213 0.079 -3.279
H14 2.195 1.510 -0.532
H15 0.823 1.895 -1.570
H16 -1.350 1.695 -0.702
H17 -2.909 0.868 1.033
H18 -2.099 -0.670 2.807
H19 1.221 -1.751 2.938
H20 1.814 -0.570 1.082

Angles: C1–S2–C3 99°, S2–C3–C4 114°, C3–C4–C5 121°, C3–C4–C10 120°, C5–C4–C10 119°, C4–C5–C6 120°, C5–C6–C7 121°, C6–C7–C8 119°, C7–C8–O9 117°, C7–C8–C10 121°, O9–C8–C10 122°, C4–C10–C8 120°